One bond to hydrogen stretched or pressed: computed positions (Å) and forces (kcal/mol/Å, ±0.2); atoms in the order of the SMILES, hydrogens last

molecule                         bond    relaxed length (Å)  length (Å)  force on H, away from its neighbour (kcal/mol/Å)  energy above the relaxed shape (kcal/mol)
COC(=O)[C@](N)(O)CC(=O)O         C1–H12  1.083               1.408       -108.3                                            23.7
C=NOC(=O)CBr                     C1–H9   1.083               1.409       -107.8                                            23.8
N/C=C/C=C/C(F)F                  C2–H11  1.084               1.409       -108.9                                            24.0
c1ccc(-c2ccc([C@H]3CO3)s2)cc1    C9–H20  1.084               0.998       87.6                                              3.5
O=C(O)CC(=O)/N=C/CCl             C4–H13  1.090               1.307       -92.3                                             12.3
N#CC[C@H](O)[C@@H](O)CCc1ccccc1  C6–H20  1.093               1.203       -59.3                                             3.6
COCCNC(=O)CB(O)O                 C1–H13  1.086               1.193       -62.0                                             3.7
C=C[C@H](Br)C[C@H](C=C)C1CCC1    C5–H18  1.091               1.004       84.9                                              3.4

# COC(=O)[C@](N)(O)CC(=O)O

Positions:
C1 1.607 0.334 2.692
O2 0.381 0.077 1.998
C3 0.451 0.228 0.676
O4 1.443 0.565 0.082
C5 -0.883 -0.115 -0.003
N6 -1.918 0.624 0.656
O7 -1.112 -1.507 0.113
C8 -0.819 0.317 -1.465
C9 0.216 -0.434 -2.255
O10 0.536 -1.586 -2.068
O11 0.725 0.298 -3.251
H12 1.328 0.098 4.052
H13 1.917 1.364 2.533
H14 2.385 -0.334 2.335
H15 -2.814 0.347 0.274
H16 -1.918 0.388 1.639
H17 -0.529 -1.944 -0.526
H18 -0.629 1.383 -1.536
H19 -1.789 0.107 -1.920
H20 1.359 -0.267 -3.711

Forces:
C1 -22.1 -15.4 84.8
O2 1.8 -0.5 8.0
C3 -0.6 -0.1 -1.0
O4 1.8 0.6 -0.5
C5 -0.6 -0.1 0.4
N6 -0.1 -0.1 -0.5
O7 0.1 0.4 0.0
C8 0.8 -0.1 0.3
C9 -0.3 -0.4 0.1
O10 -0.1 0.7 -0.2
O11 -0.3 0.0 0.5
H12 22.1 18.4 -104.4
H13 -2.1 -0.1 6.5
H14 -1.0 -2.9 5.9
H15 0.4 0.1 0.2
H16 -0.2 0.0 0.4
H17 0.2 -0.4 -0.2
H18 0.0 0.0 0.0
H19 -0.2 0.0 0.0
H20 0.4 -0.3 -0.4

# C=NOC(=O)CBr

Positions:
C1 -1.477 -1.142 -1.352
N2 -0.542 -0.446 -0.848
O3 -0.967 0.059 0.402
C4 -0.003 0.754 1.075
O5 -0.309 1.293 2.097
C6 1.388 0.788 0.501
Br7 2.254 -0.916 0.828
H8 -1.272 -1.573 -2.320
H9 -2.709 -1.347 -0.700
H10 1.402 0.944 -0.569
H11 1.951 1.539 1.039

Forces:
C1 -78.3 -11.1 45.6
N2 -13.8 -4.6 2.7
O3 1.9 1.7 1.1
C4 1.3 0.7 0.9
O5 -0.4 -0.5 -0.6
C6 -0.1 -0.5 -0.1
Br7 -0.2 0.2 0.0
H8 -4.9 -2.3 0.0
H9 94.4 16.0 -49.5
H10 -0.1 0.2 0.0
H11 0.2 0.1 0.1

# N/C=C/C=C/C(F)F

Positions:
N1 -2.219 -2.422 -0.576
C2 -1.026 -1.737 -0.472
C3 -0.885 -0.455 -0.091
C4 0.414 0.151 0.071
C5 0.633 1.421 0.440
C6 2.001 1.962 0.573
F7 2.212 2.446 1.832
F8 2.189 3.023 -0.267
H9 -3.050 -1.858 -0.616
H10 -2.232 -3.190 -1.221
H11 0.118 -2.518 -0.730
H12 -1.762 0.150 0.109
H13 1.272 -0.483 -0.128
H14 -0.179 2.104 0.654
H15 2.777 1.227 0.362

Forces:
N1 8.1 -5.2 -0.6
C2 72.0 -51.2 -17.6
C3 9.6 -5.5 -1.6
C4 0.8 2.0 0.7
C5 -1.3 -0.3 -0.1
C6 0.9 0.2 0.1
F7 -0.1 -0.2 -0.4
F8 -0.2 -0.2 0.3
H9 0.2 1.9 0.0
H10 0.0 -0.3 -0.3
H11 -88.5 60.2 20.3
H12 -0.9 -1.3 -0.6
H13 -0.5 -0.6 -0.2
H14 0.1 0.2 0.0
H15 -0.2 0.2 0.1

# c1ccc(-c2ccc([C@H]3CO3)s2)cc1

Positions:
C1 -0.141 3.038 -3.148
C2 -1.225 2.730 -2.332
C3 -1.102 1.767 -1.339
C4 0.110 1.101 -1.136
C5 0.250 0.077 -0.098
C6 1.120 -0.981 -0.051
C7 0.973 -1.781 1.113
C8 -0.011 -1.321 1.943
C9 -0.459 -1.909 3.221
C10 -0.980 -3.280 3.282
O11 0.347 -2.974 3.718
S12 -0.751 0.094 1.310
C13 1.198 1.426 -1.955
C14 1.069 2.380 -2.955
H15 -0.239 3.783 -3.922
H16 -2.171 3.233 -2.475
H17 -1.957 1.519 -0.724
H18 1.829 -1.191 -0.838
H19 1.564 -2.653 1.344
H20 -0.766 -1.265 3.919
H21 -1.667 -3.558 4.071
H22 -1.036 -3.846 2.362
H23 2.150 0.939 -1.793
H24 1.920 2.617 -3.578

Forces:
C1 -0.5 -0.5 0.8
C2 0.3 0.3 -0.4
C3 0.2 0.3 0.0
C4 0.4 -0.2 -0.2
C5 -0.1 0.2 0.0
C6 0.2 -0.4 0.1
C7 -1.1 1.1 -0.1
C8 1.5 -1.6 -1.4
C9 25.0 -53.1 -60.3
C10 1.0 -0.4 -0.5
O11 0.2 -1.6 0.6
S12 -0.4 0.3 -0.1
C13 -0.4 -0.3 0.5
C14 0.3 0.1 -0.5
H15 0.1 0.3 -0.3
H16 0.2 -0.1 0.0
H17 -0.2 -0.2 0.1
H18 0.0 0.0 0.0
H19 0.2 -0.4 0.1
H20 -26.7 56.1 61.7
H21 0.1 0.0 0.0
H22 0.0 -0.2 -0.1
H23 -0.1 0.1 0.0
H24 -0.1 0.1 0.2

# O=C(O)CC(=O)/N=C/CCl

Positions:
O1 1.811 0.639 0.287
C2 1.117 1.306 1.008
O3 1.379 2.589 1.305
C4 -0.129 0.823 1.702
C5 -0.469 -0.581 1.259
O6 -0.341 -1.547 1.968
N7 -1.039 -0.646 -0.025
C8 -0.370 -1.170 -0.967
C9 -0.976 -1.319 -2.320
Cl10 0.052 -0.489 -3.519
H11 2.194 2.818 0.842
H12 0.044 0.828 2.776
H13 -1.109 1.644 1.432
H14 0.655 -1.516 -0.833
H15 -1.016 -2.365 -2.611
H16 -1.965 -0.876 -2.348

Forces:
O1 -0.1 -1.3 0.2
C2 -4.4 4.9 -0.7
O3 0.3 -0.4 0.2
C4 -59.5 49.5 -16.4
C5 -3.8 1.8 -2.4
O6 0.6 1.6 0.3
N7 0.0 -0.8 -0.1
C8 0.7 -0.1 0.6
C9 -0.4 0.2 -0.3
Cl10 0.0 0.1 -0.1
H11 0.5 0.0 0.0
H12 -3.2 2.6 -0.1
H13 69.3 -57.9 18.9
H14 -0.2 0.1 -0.2
H15 0.0 -0.2 0.1
H16 0.2 -0.1 0.1

# N#CC[C@H](O)[C@@H](O)CCc1ccccc1

Positions:
N1 -1.224 1.113 -2.974
C2 -1.564 1.756 -2.075
C3 -2.009 2.509 -0.901
C4 -0.971 2.533 0.216
O5 0.025 3.454 -0.166
C6 -0.351 1.174 0.496
O7 0.587 1.412 1.547
C8 -1.375 0.115 0.874
C9 -0.729 -1.176 1.390
C10 0.394 -1.669 0.513
C11 0.195 -1.902 -0.850
C12 1.244 -2.317 -1.659
C13 2.513 -2.509 -1.120
C14 2.725 -2.283 0.233
C15 1.670 -1.864 1.041
H16 -2.939 2.065 -0.547
H17 -2.217 3.537 -1.194
H18 -1.473 2.873 1.130
H19 0.761 3.314 0.439
H20 0.240 0.831 -0.494
H21 1.259 0.727 1.497
H22 -1.980 -0.106 -0.008
H23 -2.045 0.509 1.642
H24 -0.344 -1.005 2.395
H25 -1.500 -1.944 1.474
H26 -0.782 -1.742 -1.288
H27 1.072 -2.482 -2.714
H28 3.329 -2.828 -1.753
H29 3.705 -2.430 0.663
H30 1.837 -1.699 2.100

Forces:
N1 -0.2 0.0 -0.2
C2 -0.1 0.4 0.1
C3 0.2 -0.4 0.4
C4 1.7 -1.6 -2.7
O5 -0.4 0.5 0.4
C6 27.5 -14.3 -42.3
O7 -1.2 -0.8 -2.9
C8 1.7 -0.2 -1.4
C9 0.0 -0.3 -0.6
C10 0.1 -0.3 -0.2
C11 -0.4 -0.1 0.7
C12 -0.8 -0.2 -1.0
C13 1.1 0.1 0.6
C14 -0.6 -0.1 -0.3
C15 -0.2 0.2 0.5
H16 0.1 0.0 0.0
H17 0.0 0.1 -0.1
H18 0.0 -0.3 0.2
H19 0.1 0.0 -0.2
H20 -29.5 17.2 48.5
H21 -0.2 -0.1 0.2
H22 -0.2 0.0 -0.1
H23 0.3 0.2 0.0
H24 0.2 0.0 0.4
H25 0.0 0.1 0.0
H26 0.3 0.0 0.0
H27 0.1 0.1 0.3
H28 -0.1 0.0 0.0
H29 0.3 0.0 0.0
H30 -0.1 0.0 -0.4

# COCCNC(=O)CB(O)O

Positions:
C1 -1.033 1.694 -3.419
O2 -0.908 0.570 -2.578
C3 0.445 0.246 -2.332
C4 0.465 -0.913 -1.365
N5 -0.192 -0.565 -0.124
C6 0.476 -0.418 1.040
O7 1.682 -0.644 1.135
C8 -0.340 0.028 2.224
B9 0.091 -0.683 3.578
O10 1.326 -1.202 3.751
O11 -0.825 -0.726 4.587
H12 -0.594 2.582 -2.956
H13 -2.198 1.877 -3.600
H14 -0.541 1.521 -4.380
H15 0.969 1.108 -1.903
H16 0.945 -0.033 -3.268
H17 -0.039 -1.767 -1.815
H18 1.488 -1.189 -1.123
H19 -1.151 -0.271 -0.170
H20 -0.131 1.095 2.363
H21 -1.411 -0.061 2.046
H22 1.827 -1.095 2.922
H23 -0.454 -1.139 5.371

Forces:
C1 -54.1 6.5 -7.9
O2 -2.2 1.1 -0.9
C3 0.5 1.1 -1.0
C4 -0.3 0.2 0.4
N5 0.2 0.1 0.0
C6 -1.6 -0.1 0.0
O7 1.2 -0.2 -0.3
C8 0.7 0.8 0.5
B9 -0.5 -0.2 0.2
O10 0.6 0.1 -0.6
O11 0.3 0.0 0.3
H12 -2.0 0.7 0.3
H13 60.6 -9.1 9.2
H14 -2.5 0.1 -0.4
H15 -0.2 -0.2 0.1
H16 0.0 0.0 0.5
H17 -0.1 -0.3 -0.1
H18 0.2 0.0 -0.1
H19 0.2 -0.1 0.0
H20 -0.2 -0.4 -0.2
H21 -0.3 0.0 -0.2
H22 -0.4 -0.1 0.6
H23 -0.2 0.1 -0.4

# C=C[C@H](Br)C[C@H](C=C)C1CCC1

Positions:
C1 3.242 1.627 -0.351
C2 2.411 1.033 -1.206
C3 2.087 -0.417 -1.150
Br4 2.740 -1.255 -2.812
C5 0.598 -0.702 -1.033
C6 -0.004 -0.197 0.277
C7 0.452 -0.935 1.504
C8 1.099 -2.101 1.543
C9 -1.526 -0.248 0.199
C10 -2.253 0.665 -0.814
C11 -3.365 0.864 0.240
C12 -2.357 0.418 1.320
H13 3.746 1.063 0.422
H14 3.439 2.689 -0.404
H15 1.914 1.605 -1.982
H16 2.655 -0.905 -0.364
H17 0.088 -0.219 -1.869
H18 0.436 -1.688 -1.128
H19 0.272 0.857 0.401
H20 0.174 -0.472 2.445
H21 1.338 -2.568 2.488
H22 1.403 -2.627 0.647
H23 -1.847 -1.285 0.067
H24 -1.689 1.587 -0.971
H25 -2.530 0.246 -1.778
H26 -4.159 0.130 0.115
H27 -3.806 1.854 0.333
H28 -2.715 -0.207 2.135
H29 -1.822 1.275 1.734

Forces:
C1 0.0 1.2 -0.2
C2 0.5 -0.8 0.0
C3 0.0 2.5 -0.1
Br4 0.0 -0.2 0.2
C5 13.2 77.9 7.3
C6 -0.5 1.7 0.2
C7 0.6 -0.7 -0.4
C8 -0.4 0.3 0.3
C9 0.7 0.1 0.3
C10 -0.3 0.4 0.4
C11 -0.2 0.5 -0.1
C12 -0.2 -0.1 0.4
H13 0.1 -0.2 0.2
H14 0.0 -0.7 0.0
H15 -0.2 0.1 -0.1
H16 -0.1 0.0 0.1
H17 0.3 1.9 0.2
H18 -13.3 -83.5 -7.8
H19 -0.2 0.1 0.3
H20 -0.1 0.2 0.2
H21 0.1 0.1 -0.5
H22 0.0 0.0 -0.1
H23 -0.1 -0.2 -0.1
H24 0.0 -0.2 0.1
H25 0.0 0.0 -0.5
H26 0.0 0.0 0.1
H27 0.1 -0.3 -0.1
H28 0.1 0.3 -0.3
H29 0.0 -0.3 -0.1